## Computed tautomers (gas phase, 298.15 K, ±2 kJ/mol)

tautomer A            tautomer B            ΔH (A to B) (kJ/mol)  ΔG (A to B) (kJ/mol)  B at equilibrium (%)
CC(=O)COC(=O)C(C)N    C=C(N)C(O)OC=C(C)O    126.2                 132.1                 <1
CC(=O)COC(=O)C(C)N    C=C(O)COC(O)C(=C)N    143.8                 150.8                 <1
CC(=O)COC(=O)C(C)N    C=C(O)COC(=O)C(C)N    52.3                  53.0                  <1
CC(=O)COC(=O)C(C)N    CC(O)=COC(O)=C(C)N    138.8                 139.2                 <1
CC(=O)COC(=O)C(N)C#N  CC(=O)COC(O)=C(N)C#N  65.5                  68.0                  <1
CC(=O)COC(=O)C(N)C#N  CC(=O)COC(O)C(=N)C#N  78.8                  81.7                  <1
CC(=O)COC(=O)C(N)C#N  CC(O)=COC(O)C(=N)C#N  114.6                 119.6                 <1
CC(=O)COC(=O)C(N)C#N  CC(O)=COC(O)=C(N)C#N  110.4                 114.9                 <1